## Geometry of CO[C@@H](C(F)F)[C@H](CC(C)(C)C)c1cccc(C(C)=O)c1, C17H24F2O2, calculated (isolated molecules, Å, at the energy minimum)

Rotational constants (GHz): 0.328, 0.234, 0.178

45
CO[C@@H](C(F)F)[C@H](CC(C)(C)C)c1cccc(C(C)=O)c1
H -3.271 2.968 2.055
C -1.258 1.251 1.496
C 2.922 0.725 0.418
C -1.415 -0.210 -1.342
H -1.684 0.811 -1.569
H -0.048 -4.231 1.649
H -2.478 -1.016 -3.021
H 2.566 -0.273 0.676
C -0.308 -1.809 0.059
H 2.922 0.374 -2.311
H -1.841 3.827 1.434
F -2.934 0.816 3.096
C -2.043 0.207 2.268
F -1.200 -0.514 3.058
H 0.803 2.538 0.688
H -3.262 3.597 0.393
H 1.561 -0.506 -1.615
H 0.296 -2.023 0.931
C -1.536 -2.560 -1.872
H 3.644 2.536 -1.514
H 0.541 0.162 1.418
C -0.754 -2.851 -0.755
H -0.821 1.940 2.228
C -0.421 -4.280 -0.468
C 1.934 0.487 -1.860
C -0.121 0.620 0.681
C 0.650 1.733 -0.040
H 2.042 3.229 -1.783
C 2.030 1.389 -0.629
C -1.866 -1.243 -2.159
C 2.670 2.711 -1.056
H 0.022 2.153 -0.828
H 2.966 1.320 1.332
H 3.938 0.621 0.035
H -1.875 -3.376 -2.495
C 0.428 -4.595 0.738
O -2.143 1.937 0.638
H 1.269 0.918 -2.610
H 1.400 -4.109 0.659
C -0.624 -0.481 -0.225
H 0.561 -5.670 0.799
H -2.590 -0.477 1.623
C -2.656 3.146 1.174
H 2.812 3.373 -0.199
O -0.827 -5.166 -1.193